## Computed electron affinities of radicals (isolated molecules, 298.15 K, ±0.5 kcal/mol)

radical	anion	electron affinity (kcal/mol)
[O]C(=O)C1CCC(S)C1	O=C([O-])C1CCC(S)C1	87.1
O=C(O)[C]1CCC(S)C1	O=C(O)[C-]1CCC(S)C1	40.3
O=C(O)C1CCC([S])C1	O=C(O)C1CCC([S-])C1	54.4
[O]C(=O)C1CCCC1	O=C([O-])C1CCCC1	77.6
O=C(O)[C]1CCCC1	O=C(O)[C-]1CCCC1	32.8